Conformers of COC/C=C/C=C/C=C\Cl (computed, gas phase, atoms numbered as in the SMILES, hydrogens last, ±0.1 kcal/mol)

conformer: shape, ΔE (kcal/mol)
- 1: C1-O2-C3-C4 70°; O2-C3-C4-C5 -122°; C4-C5-C6-C7 -180°; C6-C7-C8-C9 180°, 0.00
- 2: C1-O2-C3-C4 177°; O2-C3-C4-C5 127°; C4-C5-C6-C7 -180°; C6-C7-C8-C9 -180°, 0.31
- 3: C1-O2-C3-C4 -81°; O2-C3-C4-C5 -10°; C4-C5-C6-C7 -179°; C6-C7-C8-C9 -180°, 0.59
- 4: C1-O2-C3-C4 -77°; O2-C3-C4-C5 -121°; C4-C5-C6-C7 178°; C6-C7-C8-C9 179°, 1.55
- 5: C1-O2-C3-C4 -180°; O2-C3-C4-C5 1°; C4-C5-C6-C7 28°; C6-C7-C8-C9 180°, 3.03